**Calculated geometry and vibrations (gas phase, Å, at the energy minimum)**

CC(=O)NC/C=C/C(=O)CC(N)=O, C8H12N2O3:

Harmonic vibrations (cm^-1): 19, 26, 29, 38, 56, 60, 113, 130, 185, 217, 292, 304, 340, 377, 398, 420, 455, 496, 569, 577, 594, 625, 666, 711, 755, 792, 869, 884, 955, 960, 960, 994, 1013, 1058, 1065, 1098, 1149, 1158, 1208, 1269, 1288, 1315, 1324, 1369, 1390, 1406, 1412, 1433, 1454, 1480, 1495, 1553, 1618, 1689, 1747, 1756, 1766, 3037, 3051, 3058, 3095, 3114, 3144, 3149, 3165, 3186, 3542, 3668, 3702
Zero-point energy: 5.473 eV
Entropy at 298.15 K (vibrations below 60 cm^-1 counted as 60): 517.9 J/(mol K)
Rotational constants (GHz): 1.586, 0.299, 0.267

25
CC(=O)NC/C=C/C(=O)CC(N)=O
C -1.893 -3.426 0.984
C -2.105 -2.243 0.072
O -2.052 -2.337 -1.140
N -2.374 -1.060 0.692
C -2.597 0.147 -0.065
C -1.363 0.938 -0.372
C -0.114 0.556 -0.102
C 1.039 1.408 -0.478
O 0.888 2.489 -1.021
C 2.396 0.813 -0.171
C 3.624 1.710 -0.104
N 3.607 2.813 -0.883
O 4.574 1.378 0.580
H -2.668 -4.161 0.779
H -0.935 -3.880 0.745
H -1.917 -3.165 2.040
H -2.364 -1.019 1.694
H -3.306 0.778 0.471
H -3.065 -0.138 -1.009
H -1.510 1.889 -0.872
H 0.088 -0.392 0.380
H 2.586 0.063 -0.946
H 2.354 0.263 0.768
H 2.724 3.132 -1.248
H 4.385 3.442 -0.795

CC(=O)NC/C=C\C(=O)CC(N)=O, C8H12N2O3:

Harmonic vibrations (cm^-1): 51, 55, 72, 74, 83, 94, 103, 153, 194, 228, 283, 319, 398, 407, 417, 429, 457, 474, 558, 577, 604, 623, 649, 685, 741, 776, 865, 882, 919, 949, 982, 1002, 1014, 1062, 1082, 1104, 1108, 1137, 1198, 1235, 1285, 1318, 1326, 1372, 1394, 1409, 1442, 1452, 1480, 1492, 1494, 1560, 1654, 1689, 1725, 1759, 1775, 3058, 3059, 3086, 3112, 3144, 3147, 3147, 3161, 3173, 3552, 3666, 3703
Zero-point energy: 5.497 eV
Entropy at 298.15 K (vibrations below 60 cm^-1 counted as 60): 502.5 J/(mol K)
Rotational constants (GHz): 1.235, 0.529, 0.414

25
CC(=O)NC/C=C\C(=O)CC(N)=O
C -3.302 -0.482 0.090
C -1.838 -0.415 0.434
O -1.100 0.435 -0.047
N -1.382 -1.340 1.308
C 0.022 -1.373 1.698
C 0.860 -1.992 0.615
C 1.687 -1.319 -0.190
C 1.890 0.155 -0.107
O 2.079 0.730 0.942
C 1.833 0.875 -1.440
C 1.738 2.379 -1.280
N 0.515 2.818 -0.897
O 2.678 3.114 -1.513
H -3.399 -0.597 -0.988
H -3.765 0.462 0.367
H -3.822 -1.297 0.588
H -2.016 -2.035 1.655
H 0.351 -0.360 1.906
H 0.096 -1.955 2.615
H 0.706 -3.050 0.436
H 2.171 -1.832 -1.012
H 0.981 0.488 -2.000
H 2.742 0.645 -1.997
H 0.445 3.784 -0.634
H -0.169 2.164 -0.547

CC(=O)NC/C=C\C(=O)CCc1ccccc1, C14H17NO2:

Harmonic vibrations (cm^-1): 19, 36, 39, 52, 66, 74, 94, 101, 146, 160, 225, 253, 276, 290, 340, 356, 410, 411, 451, 492, 502, 546, 571, 603, 615, 628, 671, 680, 711, 753, 768, 788, 856, 860, 887, 920, 938, 965, 975, 988, 997, 1005, 1006, 1019, 1033, 1051, 1058, 1069, 1095, 1120, 1135, 1171, 1188, 1199, 1233, 1243, 1246, 1283, 1311, 1331, 1356, 1374, 1390, 1398, 1410, 1444, 1456, 1468, 1472, 1483, 1491, 1493, 1533, 1538, 1632, 1653, 1666, 1736, 1744, 3025, 3051, 3053, 3071, 3084, 3110, 3126, 3138, 3162, 3162, 3162, 3177, 3184, 3188, 3194, 3206, 3632
Zero-point energy: 7.735 eV
Entropy at 298.15 K (vibrations below 60 cm^-1 counted as 60): 556.0 J/(mol K)
Rotational constants (GHz): 0.620, 0.384, 0.281

34
CC(=O)NC/C=C\C(=O)CCc1ccccc1
C -2.321 0.416 1.622
C -2.523 1.243 0.378
O -3.549 1.208 -0.282
N -1.470 2.030 0.026
C -1.481 2.687 -1.264
C -1.371 1.734 -2.429
C -0.386 0.849 -2.638
C 0.795 0.670 -1.765
O 1.132 1.490 -0.927
C 1.587 -0.602 -1.977
C 2.528 -0.915 -0.819
C 1.787 -1.260 0.448
C 1.790 -0.397 1.543
C 1.108 -0.726 2.710
C 0.404 -1.922 2.796
C 0.387 -2.787 1.707
C 1.075 -2.457 0.545
H -1.612 0.872 2.309
H -3.280 0.275 2.110
H -1.931 -0.560 1.333
H -0.571 1.851 0.440
H -0.653 3.392 -1.283
H -2.414 3.237 -1.348
H -2.187 1.754 -3.141
H -0.455 0.179 -3.486
H 2.146 -0.482 -2.911
H 0.886 -1.422 -2.147
H 3.174 -0.057 -0.640
H 3.165 -1.753 -1.106
H 2.327 0.539 1.473
H 1.125 -0.047 3.552
H -0.126 -2.178 3.702
H -0.155 -3.721 1.765
H 1.068 -3.142 -0.294

CC(=O)NC/C=C\C(=O)CCl, C7H10ClNO2:

Harmonic vibrations (cm^-1): 22, 40, 47, 52, 82, 102, 160, 176, 288, 291, 343, 404, 435, 473, 527, 601, 618, 643, 714, 762, 823, 853, 884, 949, 960, 1010, 1013, 1058, 1080, 1130, 1142, 1231, 1244, 1281, 1285, 1313, 1394, 1407, 1446, 1467, 1477, 1481, 1493, 1541, 1664, 1734, 1740, 3059, 3084, 3089, 3142, 3145, 3152, 3173, 3175, 3193, 3642
Zero-point energy: 4.509 eV
Entropy at 298.15 K (vibrations below 60 cm^-1 counted as 60): 473.4 J/(mol K)
Rotational constants (GHz): 2.567, 0.373, 0.349

21
CC(=O)NC/C=C\C(=O)CCl
C 0.436 1.306 -3.151
C -0.055 0.063 -2.452
O -0.997 -0.591 -2.872
N 0.643 -0.307 -1.347
C 0.196 -1.432 -0.552
C -1.005 -1.103 0.295
C -0.982 -0.404 1.440
C 0.237 0.177 2.028
O 1.279 0.338 1.418
C 0.153 0.653 3.467
Cl -0.558 -0.586 4.528
H 0.854 1.016 -4.112
H 1.192 1.842 -2.582
H -0.413 1.957 -3.340
H 1.248 0.353 -0.889
H -0.059 -2.238 -1.235
H 1.028 -1.743 0.076
H -1.962 -1.461 -0.062
H -1.901 -0.257 1.992
H -0.483 1.534 3.526
H 1.150 0.884 3.824